Tautomeric equilibria, calculated (gas phase, 298.15 K, machine-learned potential, ±0.6 kcal/mol)

tautomer A	tautomer B	ΔH (A to B) (kcal/mol)	ΔG (A to B) (kcal/mol)
CCc1cccc(CCC(C)=O)c1	CCc1cccc(CC=C(C)O)c1	10.4	10.7
CCc1cccc(CCC(C)=O)c1	C=C(O)CCc1cccc(CC)c1	12.0	12.4
CCc1cccc(CCC(N)=O)c1	CCc1cccc(CC=C(N)O)c1	23.8	23.7
CCc1cccc(CCC(N)=O)c1	CCc1cccc(CCC(=N)O)c1	12.2	12.5
CCc1cccc(CCOC(C)=O)c1	C=C(O)OCCc1cccc(CC)c1	26.1	26.9
CN(C)CCc1cccc(C(N)=O)c1	CN(C)CCc1cccc(C(=N)O)c1	11.6	11.6
CN(C)CCc1cccc(S)c1	CN(C)CCC1=CC(=S)CC=C1	23.4	23.8
CN(C)CCc1cccc(S)c1	CN(C)CC=C1C=C(S)C=CC1	28.2	28.0
CN(C)CCc1cccc(S)c1	CN(C)CC=C1C=CCC(S)=C1	24.1	24.1
CN(C)CCc1cccc(S)c1	CN(C)CC=C1C=CCC(=S)C1	29.2	29.7
CN(C)c1cccc(CCC(=O)O)c1	CN(C)c1cccc(CC=C(O)O)c1	24.8	24.6
CN(C)c1cccc(CCC=O)c1	CN(C)c1cccc(CC=CO)c1	7.9	8.0
CN(C)c1cccc(CC[N+](=O)[O-])c1	CN(C)c1cccc(CC=[N+]([O-])O)c1	12.1	11.8
COC(=O)CCc1cccc(-c2ccccc2)c1	COC(O)=CCc1cccc(-c2ccccc2)c1	25.6	25.4
COC(=O)CCc1cccc(Br)c1	COC(O)=CCc1cccc(Br)c1	25.4	25.3
COC(=O)CCc1cccc(C#N)c1	COC(O)=CCc1cccc(C#N)c1	25.3	25.1
COC(=O)CCc1cccc(C(=O)OC)c1	COC(=O)c1cccc(CC=C(O)OC)c1	25.8	25.6